Bonds broken and formed, computed (gas phase, 298.15 K, bond dissociation enthalpies in kJ/mol, ±2 kJ/mol)

CS(=O)CCC(C)(C)C + hydrogen bromide (Br) → CS(=O)CCBr + isobutane (CC(C)C); broken C-C in CS(=O)CCC(C)(C)C 355.4, Br-H in hydrogen bromide (Br) 364.7; formed C-Br in CS(=O)CCBr 286.3, C-H in isobutane (CC(C)C) 404.9; ΔH 720.1 - 691.2 = 28.9 kJ/mol